## Computed proton affinities (isolated molecules, 298.15 K, ±2 kJ/mol)

### CCC(N)(C#N)CCC(C)=O

ion formed	atom	proton affinity (kJ/mol)
CCC([NH3+])(C#N)CCC(C)=O	N	927.7
CCC(N)(C#[NH+])CCC(C)=O	N	820.4

### CCC(N)(C#N)CCN

ion formed	atom	proton affinity (kJ/mol)
CCC(N)(C#N)CC[NH3+]	N	945.5
CCC([NH3+])(C#N)CCN	N	936.2
CCC(N)(C#[NH+])CCN	N	830.9

### CCC(N)(C#N)Cc1ccccc1

ion formed	atom	proton affinity (kJ/mol)
CCC([NH3+])(C#N)Cc1ccccc1	N	889.4
CCC(N)(C#[NH+])Cc1ccccc1	N	822.7